# Computed heats of reaction (isolated molecules, 298.15 K, from a machine-learned potential, ±0.03 eV)

reaction: heat of reaction (eV), Gibbs energy of reaction (eV)
- CN(C)C1CN1 + ClCl (chlorine) -> CN(C)C1NC1Cl + Cl (hydrogen chloride): -1.289, -1.276
- CSC=CCC(=O)O + BrBr (bromine) -> CSC(Br)C(Br)CC(=O)O: -1.111, -0.591
- C#Cc1cc2ccccc2cn1 + O[N+](=O)[O-] (nitric acid) -> C#Cc1cc2cccc([N+](=O)[O-])c2cn1 + O (water): -1.079, -1.021